Acidities of COC1CCSc2ccc(NO)cc21 (calculated, isolated molecules, 298.15 K, machine-learned potential, ±0.6 kcal/mol)

| ion formed | atom | deprotonation enthalpy (kcal/mol) |
| --- | --- | --- |
| COC1CCSc2ccc([N-]O)cc21 | N | 352.2 |
| COC1CCSc2ccc(N[O-])cc21 | O | 356.3 |